Calculated conformers of C=C/C=C/C=C\C(=O)O (gas phase, atoms numbered as in the SMILES, hydrogens last, from a machine-learned potential, ±0.1 kcal/mol)

conformer	shape	energy above the lowest (kcal/mol)
1	C1-C2-C3-C4 -180°; C3-C4-C5-C6 -180°; C5-C6-C7-O8 -1°; C6-C7-O9-H17 -180°	0.00
2	C1-C2-C3-C4 180°; C3-C4-C5-C6 179°; C5-C6-C7-O8 -179°; C6-C7-O9-H17 -180°	1.45
3	C1-C2-C3-C4 22°; C3-C4-C5-C6 179°; C5-C6-C7-O8 -1°; C6-C7-O9-H17 -180°	3.03
4	C1-C2-C3-C4 25°; C3-C4-C5-C6 180°; C5-C6-C7-O8 179°; C6-C7-O9-H17 180°	4.52
5	C1-C2-C3-C4 180°; C3-C4-C5-C6 179°; C5-C6-C7-O8 0°; C6-C7-O9-H17 0°	5.29